Computed proton affinities (isolated molecules, 298.15 K, machine-learned potential, ±0.02 eV)

CSc1ccccc1F:

| ion formed | atom | proton affinity (eV) |
| --- | --- | --- |
| C[SH+]c1ccccc1F | S | 8.672 |

O=C(O)CC(=O)c1cccc(C(=O)O)c1:

| ion formed | atom | proton affinity (eV) |
| --- | --- | --- |
| O=C(O)CC(=[OH+])c1cccc(C(=O)O)c1 | O | 8.764 |
| O=C(O)CC(=O)c1cccc(C(O)=[OH+])c1 | O | 8.652 |
| O=C(O)CC(=O)c1cccc(C(=O)[OH2+])c1 | O | 7.811 |